Computed reaction thermochemistry (gas phase, 298.15 K, ±0.8 kcal/mol):

| reaction | type | reaction enthalpy (kcal/mol) |
| --- | --- | --- |
| N=C(O)Cc1ccc(C(F)(F)F)cc1 + chlorine, ClCl -> N=C(O)C(Cl)c1ccc(C(F)(F)F)cc1 + hydrogen chloride, Cl | chlorination of a saturated carbon | -25.7 |
| N=C(O)Cc1ccc(C(F)(F)F)cc1 + methane, C -> CCc1ccc(C(F)(F)F)cc1 + N=CO | exchange of groups with methane | 8.1 |